Computed forces (±9 meV/Å), one bond to hydrogen stretched or pressed. Atoms in the order of the SMILES, hydrogens last

| molecule | bond | relaxed length (Å) | length (Å) | force on H, away from its neighbour (meV/Å) | energy above the relaxed shape (meV) |
| --- | --- | --- | --- | --- | --- |
| CC/C=C\C=C/c1ccc(C#N)cc1 | C14–H27 | 1.081 | 0.995 | 3871 | 153 |